Calculated bond lengths and angles (isolated molecules, atoms numbered as in the SMILES, hydrogens last):

OCCc1ccccc1CC[C@H]1SC[C@@H]1OCO:

bond	length (Å)
O1-C2	1.416
C2-C3	1.528
C3-C4	1.507
C4:C5	1.397
C5:C6	1.391
C6:C7	1.388
C7:C8	1.390
C8:C9	1.394
C9-C10	1.506
C10-C11	1.530
C11-C12	1.510
C12-S13	1.846
S13-C14	1.835
C14-C15	1.521
C15-O16	1.413
O16-C17	1.403
C17-O18	1.400
C9:C4	1.405
C15-C12	1.539

angle	value (degrees)
O1-C2-C3	112.4
C2-C3-C4	111.4
C3-C4-C5	119.1
C3-C4-C9	122.0
C5-C4-C9	118.8
C4-C5-C6	121.5
C5-C6-C7	119.5
C6-C7-C8	119.5
C7-C8-C9	121.5
C8-C9-C10	119.3
C8-C9-C4	119.2
C10-C9-C4	121.5
C9-C10-C11	111.4
C10-C11-C12	112.4

CO/C(C)=N\CN(C)C:

bond	length (Å)
C1-O2	1.421
O2-C3	1.367
C3-C4	1.497
C3=N5	1.264
N5-C6	1.462
C6-N7	1.442
N7-C8	1.452
N7-C9	1.452

angle	value (degrees)
C1-O2-C3	119.3
O2-C3-C4	118.6
O2-C3-N5	120.0
C4-C3-N5	121.4
C3-N5-C6	117.5
N5-C6-N7	112.7
C6-N7-C8	111.8
C6-N7-C9	111.8
C8-N7-C9	110.9

O=C(CS)C1CC1:

bond	length (Å)
O1=C2	1.214
C2-C3	1.511
C3-S4	1.815
C2-C5	1.481
C5-C6	1.516
C6-C7	1.485
C7-C5	1.511

angle	value (degrees)
O1-C2-C3	120.5
O1-C2-C5	122.3
C3-C2-C5	117.2
C2-C3-S4	110.4
C2-C5-C6	116.1
C2-C5-C7	117.0
C6-C5-C7	58.8
C5-C6-C7	60.4
C6-C7-C5	60.8

C[C@H](CCS)P(=O)(O)O:

bond	length (Å)
C1-C2	1.528
C2-C3	1.531
C3-C4	1.523
C4-S5	1.814
C2-P6	1.789
P6=O7	1.463
P6-O8	1.591
P6-O9	1.596

angle	value (degrees)
C1-C2-C3	113.2
C1-C2-P6	112.4
C3-C2-P6	109.3
C2-C3-C4	114.1
C3-C4-S5	114.6
C2-P6-O7	117.1
C2-P6-O8	101.9
C2-P6-O9	104.8
O7-P6-O8	115.1
O7-P6-O9	112.8
O8-P6-O9	103.7

C#Cc1cccc(NCF)c1:

bond	length (Å)
C1#C2	1.207
C2-C3	1.431
C3:C4	1.399
C4:C5	1.386
C5:C6	1.391
C6:C7	1.395
C7-N8	1.400
N8-C9	1.400
C9-F10	1.404
C7:C11	1.395
C11:C3	1.394

angle	value (degrees)
C1-C2-C3	179.9
C2-C3-C4	120.3
C2-C3-C11	119.8
C4-C3-C11	119.9
C3-C4-C5	119.2
C4-C5-C6	121.2
C5-C6-C7	119.8
C6-C7-N8	122.2
C6-C7-C11	119.3
N8-C7-C11	118.5
C7-N8-C9	122.0
N8-C9-F10	113.2
C7-C11-C3	120.7

CC(C)(C)[C@H]1CCCC[C@H]1F:

bond	length (Å)
C1-C2	1.530
C2-C3	1.531
C2-C4	1.530
C2-C5	1.552
C5-C6	1.532
C6-C7	1.525
C7-C8	1.523
C8-C9	1.523
C9-C10	1.516
C10-F11	1.405
C10-C5	1.524

angle	value (degrees)
C1-C2-C3	108.6
C1-C2-C4	108.7
C1-C2-C5	112.7
C3-C2-C4	107.7
C3-C2-C5	108.5
C4-C2-C5	110.6
C2-C5-C6	114.0
C2-C5-C10	115.2
C6-C5-C10	109.5
C5-C6-C7	111.5
C6-C7-C8	110.6
C7-C8-C9	110.6
C8-C9-C10	112.1
C9-C10-F11	107.9